Conformers, calculated (gas phase, atoms numbered as in the SMILES, hydrogens last, ±0.1 kcal/mol)

CC#CC(=O)Cc1ccc(C(F)(F)F)cc1

conformer,shape,energy above the lowest (kcal/mol)
1,C3-C4-C6-C7 66°; C4-C6-C7-C8 75°; C9-C10-C11-F12 -147°,0.00
2,C3-C4-C6-C7 59°; C4-C6-C7-C8 -113°; C9-C10-C11-F12 -48°,0.10
3,C3-C4-C6-C7 177°; C4-C6-C7-C8 -98°; C9-C10-C11-F12 153°,0.60
4,C3-C4-C6-C7 172°; C4-C6-C7-C8 67°; C9-C10-C11-F12 42°,0.62

CC#CC(=O)Cc1ccc(F)cc1

conformer,shape,energy above the lowest (kcal/mol)
1,C3-C4-C6-C7 -67°; C4-C6-C7-C8 -74°,0.00
2,C3-C4-C6-C7 -66°; C4-C6-C7-C8 -69°,0.02
3,C3-C4-C6-C7 -70°; C4-C6-C7-C8 108°,0.03
4,C3-C4-C6-C7 -59°; C4-C6-C7-C8 109°,0.09
5,C3-C4-C6-C7 178°; C4-C6-C7-C8 -98°,0.73

CC#CCC(=O)C(=O)OC

conformer,shape,energy above the lowest (kcal/mol)
1,C3-C4-C5-O6 -117°; C4-C5-C7-O8 31°; C5-C7-O9-C10 -178°,0.00
2,C3-C4-C5-O6 0°; C4-C5-C7-O8 0°; C5-C7-O9-C10 -180°,0.01
3,C3-C4-C5-O6 -118°; C4-C5-C7-O8 30°; C5-C7-O9-C10 -178°,0.02
4,C3-C4-C5-O6 -2°; C4-C5-C7-O8 -2°; C5-C7-O9-C10 179°,0.03
5,C3-C4-C5-O6 -125°; C4-C5-C7-O8 -141°; C5-C7-O9-C10 -180°,0.96

CC#CCC(=O)C(C)(C)C

conformer,shape,energy above the lowest (kcal/mol)
1,C3-C4-C5-O6 -118°; C4-C5-C7-C8 -96°,0.00
2,C3-C4-C5-O6 91°; C4-C5-C7-C8 -75°,0.25
3,C3-C4-C5-O6 -16°; C4-C5-C7-C8 -76°,0.61

CC#CCC(=O)C1CC1

conformer,shape,energy above the lowest (kcal/mol)
1,C3-C4-C5-O6 132°; C4-C5-C7-C8 148°,0.00
2,C3-C4-C5-O6 -132°; C4-C5-C7-C8 145°,0.01
3,C3-C4-C5-O6 -132°; C4-C5-C7-C8 144°,0.01
4,C3-C4-C5-O6 129°; C4-C5-C7-C8 148°,0.02
5,C3-C4-C5-O6 0°; C4-C5-C7-C8 -147°,0.90

CC#CCC(=O)CC(C)=O

conformer,shape,energy above the lowest (kcal/mol)
1,C3-C4-C5-O6 -152°; C4-C5-C7-C8 53°; C5-C7-C8-C9 -157°,0.00
2,C3-C4-C5-O6 -152°; C4-C5-C7-C8 52°; C5-C7-C8-C9 -157°,0.00
3,C3-C4-C5-O6 154°; C4-C5-C7-C8 -54°; C5-C7-C8-C9 157°,0.01
4,C3-C4-C5-O6 120°; C4-C5-C7-C8 -89°; C5-C7-C8-C9 -91°,0.49